Computed conformers (isolated molecules, atoms numbered as in the SMILES, hydrogens last, ±0.1 kcal/mol)

C[C@@]1(S(C)(=O)=O)CSCO[C@@H]1C(=O)[C@H](S)c1cn[nH]n1

conformer,shape,energy above the lowest (kcal/mol)
1,C1-C2-S3-C4 150°; O10-C11-C12-O13 -103°; C11-C12-C14-S15 -151°; C12-C14-S15-H33 -32°; C12-C14-C16-C17 86°; C1 on C2 axial; S3 on C2 equatorial; C12 on C11 axial,0.00
2,C1-C2-S3-C4 57°; O10-C11-C12-O13 -48°; C11-C12-C14-S15 -77°; C12-C14-S15-H33 -59°; C12-C14-C16-C17 37°; C1 on C2 axial; S3 on C2 equatorial; C12 on C11 axial,0.75
3,C1-C2-S3-C4 -179°; O10-C11-C12-O13 -179°; C11-C12-C14-S15 -87°; C12-C14-S15-H33 -41°; C12-C14-C16-C17 58°; C1 on C2 equatorial; S3 on C2 axial; C12 on C11 equatorial,0.95
4,C1-C2-S3-C4 -48°; O10-C11-C12-O13 -74°; C11-C12-C14-S15 -173°; C12-C14-S15-H33 1°; C12-C14-C16-C17 80°; C1 on C2 axial; S3 on C2 equatorial; C12 on C11 axial,1.14
5,C1-C2-S3-C4 -49°; O10-C11-C12-O13 -79°; C11-C12-C14-S15 68°; C12-C14-S15-H33 46°; C12-C14-C16-C17 98°; C1 on C2 axial; S3 on C2 equatorial; C12 on C11 axial,1.93

C[C@@]1(S(C)(=O)=O)CSCO[C@H]1C(=O)[C@@H](S)c1cn[nH]n1

conformer,shape,energy above the lowest (kcal/mol)
1,C1-C2-S3-C4 -28°; O10-C11-C12-O13 113°; C11-C12-C14-S15 154°; C12-C14-S15-H33 33°; C12-C14-C16-C17 -90°; C1 on C2 axial; S3 on C2 equatorial; C12 on C11 equatorial,0.00
2,C1-C2-S3-C4 60°; O10-C11-C12-O13 48°; C11-C12-C14-S15 71°; C12-C14-S15-H33 69°; C12-C14-C16-C17 83°; C1 on C2 axial; S3 on C2 equatorial; C12 on C11 equatorial,0.05
3,C1-C2-S3-C4 60°; O10-C11-C12-O13 47°; C11-C12-C14-S15 74°; C12-C14-S15-H33 59°; C12-C14-C16-C17 -34°; C1 on C2 axial; S3 on C2 equatorial; C12 on C11 equatorial,0.67
4,C1-C2-S3-C4 -48°; O10-C11-C12-O13 -148°; C11-C12-C14-S15 132°; C12-C14-S15-H33 53°; C12-C14-C16-C17 -42°; C1 on C2 axial; S3 on C2 equatorial; C12 on C11 equatorial,1.30
5,C1-C2-S3-C4 -31°; O10-C11-C12-O13 142°; C11-C12-C14-S15 175°; C12-C14-S15-H33 57°; C12-C14-C16-C17 127°; C1 on C2 axial; S3 on C2 equatorial; C12 on C11 equatorial,1.49

C=C[C@@H](N)Cc1ccc(OC)cc1

conformer,shape,energy above the lowest (kcal/mol)
1,C1-C2-C3-N4 124°; C2-C3-N4-H18 179°; C2-C3-C5-C6 178°; C3-C5-C6-C7 99°; C8-C9-O10-C11 1°,0.00
2,C1-C2-C3-N4 125°; C2-C3-N4-H18 -62°; C2-C3-C5-C6 -180°; C3-C5-C6-C7 -81°; C8-C9-O10-C11 1°,0.12
3,C1-C2-C3-N4 119°; C2-C3-N4-H18 -54°; C2-C3-C5-C6 -63°; C3-C5-C6-C7 90°; C8-C9-O10-C11 179°,0.67
4,C1-C2-C3-N4 -4°; C2-C3-N4-H18 62°; C2-C3-C5-C6 -69°; C3-C5-C6-C7 88°; C8-C9-O10-C11 179°,0.83
5,C1-C2-C3-N4 6°; C2-C3-N4-H18 -179°; C2-C3-C5-C6 176°; C3-C5-C6-C7 101°; C8-C9-O10-C11 180°,1.06